# Reaction energies (calculated, isolated molecules, 298.15 K, ±3 kJ/mol)

reaction: type | reaction enthalpy (kJ/mol) | Gibbs energy of reaction (kJ/mol)
COc1nc(N)co1 + O[N+](=O)[O-] -> COc1nc(N)c([N+](=O)[O-])o1 + O: nitration of the aromatic ring with nitric acid | -134.7 | -128.4
COc1nc(N)co1 + ClCl -> Nc1coc(OCCl)n1 + Cl: chlorination of a saturated carbon | -117.8 | -115.6
COc1nc(O)co1 + O[N+](=O)[O-] -> COc1nc(O)c([N+](=O)[O-])o1 + O: nitration of the aromatic ring with nitric acid | -122.5 | -114.9
COc1nc(O)co1 + ClCl -> Oc1coc(OCCl)n1 + Cl: chlorination of a saturated carbon | -116.2 | -114.2
COc1nc(S(C)(=O)=O)co1 + O[N+](=O)[O-] -> COc1nc(S(C)(=O)=O)c([N+](=O)[O-])o1 + O: nitration of the aromatic ring with nitric acid | -66.7 | -59.8
COc1nc(S(C)(=O)=O)co1 + ClCl -> COc1nc(S(C)(=O)=O)c(Cl)o1 + Cl: chlorination of the aromatic ring | -95.9 | -93.4